## Isomers, computed (gas phase, 298.15 K)

### C16H23N3S2 (±0.3 kcal/mol)

isomer: ΔH relative to the lowest isomer listed (kcal/mol)
- c1nc2c(cc1NC[C@@H]1SCN[C@@H]3CCC[C@@H]13)CCSC2: 0.0
- c1nc2c(cc1NC[C@@H]1SCN[C@H]3CCC[C@H]31)CCSC2: 1.2
- c1nc2c(cc1NC[C@@H]1SCN[C@H]3CCC[C@@H]31)CCSC2: 1.5
- c1nc2c(cc1NC[C@@H]1SCN[C@@H]3CCC[C@H]13)CCSC2: 2.3

### C5H8Si (±0.16 kcal/mol)

- C#C/C=C\C[SiH3]: 0.0
- C#C/C=C/C[SiH3]: 1.0

### C11H19N3O2S (±0.3 kcal/mol)

- CC(=O)N[C@@H]1[C@@H]2C[C@H](N)[C@@H]2CC[C@H]1SC(N)=O: 0.0
- CC(=O)N[C@@H]1[C@@H]2C[C@@H](N)[C@@H]2CC[C@@H]1SC(N)=O: 3.0
- CC(=O)N[C@@H]1[C@@H]2C[C@H](N)[C@H]2CC[C@H]1SC(N)=O: 7.8
- CC(=O)N[C@@H]1[C@@H]2C[C@@H](N)[C@H]2CC[C@@H]1SC(N)=O: 8.9

### C16H20N2O5S (±0.3 kcal/mol)

- C[C@@](C[C@H](O)OC(=O)c1ccccc1)(CS(C)(=O)=O)c1ncc[nH]1: 0.0
- C[C@@](C[C@@H](O)OC(=O)c1ccccc1)(CS(C)(=O)=O)c1ncc[nH]1: 2.8

### C8H15NS (±0.2 kcal/mol)

- C[C@@H]1SCC[C@@H]2CCN[C@H]21: 0.0
- C[C@@H]1SCC[C@@H]2CCN[C@@H]21: 0.7
- C[C@@H]1SCC[C@H]2CCN[C@H]21: 1.6
- C[C@@H]1SCC[C@H]2CCN[C@@H]21: 1.7

### C13H11NO (±0.7 kcal/mol)

- NC(=O)c1cccc(-c2ccccc2)c1: 0.0
- NC(=O)c1ccccc1-c1ccccc1: 1.9
- c1cc(-c2ccc([C@@H]3CO3)cc2)ccn1: 47.1
- CC#Cc1cc(-c2ccc(C)cc2)on1: 81.0
- CC#Cc1cc(-c2ccc(C)cc2)no1: 81.3
- C#CCc1cc(-c2ccc(C)cc2)no1: 85.5

### C9H9NO3 (±0.6 kcal/mol)

- COC(=O)C(=O)c1ccc(N)cc1: 0.0
- COC(=O)c1cccnc1C(C)=O: 1.7
- COC(=O)c1cnccc1C(C)=O: 3.3
- CO/C=C/c1cccc([N+](=O)[O-])c1: 82.4
- O=[N+]([O-])/C=C/[C@@H]1C[C@@H]1c1ccco1: 108.1

### C8H10N2 (±0.2 kcal/mol)

- C/C(=C\N)c1ccncc1: 0.0
- C/C(=C/N)c1ccncc1: 0.5